**Bonds broken and formed (computed, gas phase, 298.15 K, bond dissociation enthalpies in kJ/mol, ±2 kJ/mol)**

ClC1CCCC(Cl)C1 + chloromethane (CCl) -> methane (C) + ClC1CCCC(Cl)(Cl)C1: ΔH -19 kJ/mol
  broken: H-C in ClC1CCCC(Cl)C1 404, C-Cl in chloromethane (CCl) 350
  formed: H-C in methane (C) 438, C-Cl in ClC1CCCC(Cl)(Cl)C1 335